Reaction enthalpies from bond strengths (computed, isolated molecules, 298.15 K, bond dissociation enthalpies in kJ/mol, ±2 kJ/mol)

CC(=O)N=Cc1ccc(Cl)cc1 + Br (hydrogen bromide) -> CC(=O)N=CBr + Clc1ccccc1 (chlorobenzene): ΔH 44 kJ/mol
  broken: C-C in CC(=O)N=Cc1ccc(Cl)cc1 454, Br-H in Br (hydrogen bromide) 365
  formed: C-Br in CC(=O)N=CBr 300, C-H in Clc1ccccc1 (chlorobenzene) 475

C#Cc1ccc(Cl)cc1 ((4-chlorophenyl)acetylene) + CCl (chloromethane) -> C#CC (propyne) + Clc1ccc(Cl)cc1: ΔH 2 kJ/mol
  broken: C-C in C#Cc1ccc(Cl)cc1 ((4-chlorophenyl)acetylene) 586, C-Cl in CCl (chloromethane) 350
  formed: C-C in C#CC (propyne) 528, C-Cl in Clc1ccc(Cl)cc1 406

C=CC(OC=CCC(C)=O)S(C)(=O)=O + CCl (chloromethane) -> COC=CCC(C)=O + C=CC(Cl)S(C)(=O)=O: ΔH 25 kJ/mol
  broken: O-C in C=CC(OC=CCC(C)=O)S(C)(=O)=O 209, C-Cl in CCl (chloromethane) 350
  formed: O-C in COC=CCC(C)=O 251, C-Cl in C=CC(Cl)S(C)(=O)=O 283

CC(=O)OCOCOCC(C)C + C (methane) -> COCOC(C)=O + COCC(C)C: ΔH 56 kJ/mol
  broken: O-C in CC(=O)OCOCOCC(C)C 364, C-H in C (methane) 438
  formed: O-C in COCOC(C)=O 344, C-H in COCC(C)C 402